**Calculated electron affinities of radicals (isolated molecules, 298.15 K, machine-learned potential, ±0.6 kcal/mol)**

| radical | anion | electron affinity (kcal/mol) |
| --- | --- | --- |
| COc1ccc(C#CC[CH]C#N)cc1 | COc1ccc(C#CC[CH-]C#N)cc1 | 38.1 |
| COc1ccc(C#CC[CH]C(C)=O)cc1 | COc1ccc(C#CC[CH-]C(C)=O)cc1 | 44.8 |
| [CH2]C(=O)CCC#Cc1ccc(OC)cc1 | [CH2-]C(=O)CCC#Cc1ccc(OC)cc1 | 46.9 |